Conformers, calculated (isolated molecules, atoms numbered as in the SMILES, hydrogens last, from a machine-learned potential, ±0.1 kcal/mol)

CC(=O)C[C@@H]1C[C@H]2CCO[C@]2(C)C1

| conformer | shape | ΔE (kcal/mol) |
| --- | --- | --- |
| 1 | C1-C2-C4-C5 171°; C2-C4-C5-C6 -69° | 0.00 |
| 2 | C1-C2-C4-C5 176°; C2-C4-C5-C6 -69° | 0.02 |
| 3 | C1-C2-C4-C5 -81°; C2-C4-C5-C6 -65° | 0.84 |
| 4 | C1-C2-C4-C5 169°; C2-C4-C5-C6 61° | 1.25 |
| 5 | C1-C2-C4-C5 117°; C2-C4-C5-C6 65° | 1.92 |

CC(=O)Oc1nc2ccc(C(N)=O)cc2[nH]1

| conformer | shape | ΔE (kcal/mol) |
| --- | --- | --- |
| 1 | C1-C2-O4-C5 179°; C2-O4-C5-N6 179°; C9-C10-C11-N12 -15°; C10-C11-N12-H22 -22°; hydrogen bond N16-H···O3 2.02 Å | 0.00 |
| 2 | C1-C2-O4-C5 -180°; C2-O4-C5-N6 -180°; C9-C10-C11-N12 159°; C10-C11-N12-H22 -171°; hydrogen bond N16-H···O3 2.02 Å | 0.81 |
| 3 | C1-C2-O4-C5 -180°; C2-O4-C5-N6 -179°; C9-C10-C11-N12 -161°; C10-C11-N12-H22 26°; hydrogen bond N16-H···O3 2.01 Å | 1.27 |

N#C[C@@H]1CCCC[C@@H](O)C1

| conformer | shape | ΔE (kcal/mol) |
| --- | --- | --- |
| 1 | C7-C8-O9-H21 -60° | 0.00 |
| 2 | C7-C8-O9-H21 -48° | 0.28 |
| 3 | C7-C8-O9-H21 -177° | 0.52 |
| 4 | C7-C8-O9-H21 180° | 0.63 |
| 5 | C7-C8-O9-H21 -64° | 1.14 |

N#C[C@@H]1CCCC[C@H](O)C1

| conformer | shape | ΔE (kcal/mol) |
| --- | --- | --- |
| 1 | C7-C8-O9-H21 49° | 0.00 |
| 2 | C7-C8-O9-H21 -179° | 0.12 |
| 3 | C7-C8-O9-H21 -62° | 1.58 |
| 4 | C7-C8-O9-H21 -180° | 2.37 |
| 5 | C7-C8-O9-H21 37° | 3.65 |